**Calculated bond strengths (gas phase, 298.15 K, ±0.02 eV)**

**CSCC(=O)O**

| bond | radicals formed | bond dissociation enthalpy (eV) |
| --- | --- | --- |
| C-S | C[S] + [CH2]C(=O)O | 2.944 |
| C-S | methyl radical, [CH3] + O=C(O)C[S] | 3.266 |
| C-C | [CH2]SC + O=[C]O | 3.631 |
| C-H | CS[CH]C(=O)O + hydrogen atom, [H] | 3.702 |
| C-H | [CH2]SCC(=O)O + hydrogen atom, [H] | 4.110 |
| O-H | CSCC([O])=O + hydrogen atom, [H] | 4.619 |
| C-O | CSC[C]=O + hydroxyl radical, [OH] | 4.699 |

**COC(=O)c1ccc2ccc(OC)nc2c1**

| bond | radicals formed | bond dissociation enthalpy (eV) |
| --- | --- | --- |
| C-O | COC(=O)c1ccc2ccc([O])nc2c1 + methyl radical, [CH3] | 3.254 |
| C-O | methyl radical, [CH3] + COc1ccc2ccc(C([O])=O)cc2n1 | 3.799 |
| C-H | [CH2]Oc1ccc2ccc(C(=O)OC)cc2n1 + hydrogen atom, [H] | 4.277 |
| C-H | [CH2]OC(=O)c1ccc2ccc(OC)nc2c1 + hydrogen atom, [H] | 4.298 |
| C-O | methoxy radical, C[O] + COc1ccc2ccc([C]=O)cc2n1 | 4.354 |
| C-O | COC(=O)c1ccc2cc[c]nc2c1 + methoxy radical, C[O] | 4.568 |
| C-C | CO[C]=O + COc1ccc2cc[c]cc2n1 | 4.668 |
| C-H | COC(=O)c1ccc2[c]cc(OC)nc2c1 + hydrogen atom, [H] | 4.900 |
| C-H | COC(=O)c1c[c]c2ccc(OC)nc2c1 + hydrogen atom, [H] | 4.902 |
| C-H | COC(=O)c1[c]cc2ccc(OC)nc2c1 + hydrogen atom, [H] | 4.965 |
| C-H | COC(=O)c1ccc2c[c]c(OC)nc2c1 + hydrogen atom, [H] | 4.969 |
| C-H | COC(=O)c1[c]c2nc(OC)ccc2cc1 + hydrogen atom, [H] | 5.017 |

**C#CCC1C=C1Cc1ccccc1**

| bond | radicals formed | bond dissociation enthalpy (eV) |
| --- | --- | --- |
| C-H | C#CCC1C=C1[CH]c1ccccc1 + hydrogen atom, [H] | 3.352 |
| C-C | C#C[CH2] + [CH]1C=C1Cc1ccccc1 | 3.446 |
| C-H | C#C[CH]C1C=C1Cc1ccccc1 + hydrogen atom, [H] | 3.724 |
| C-C | C#CCC1C=C1[CH2] + phenyl radical, [c]1ccccc1 | 3.823 |
| C-C | C#CCC1[C]=C1 + benzyl radical, [CH2]c1ccccc1 | 3.877 |
| C-H | C#CC[C]1C=C1Cc1ccccc1 + hydrogen atom, [H] | 4.322 |
| C-H | C#CCC1[C]=C1Cc1ccccc1 + hydrogen atom, [H] | 4.670 |
| C-H | C#CCC1C=C1Cc1c[c]ccc1 + hydrogen atom, [H] | 4.878 |
| C-H | C#CCC1C=C1Cc1[c]cccc1 + hydrogen atom, [H] | 4.883 |
| C-H | C#CCC1C=C1Cc1cc[c]cc1 + hydrogen atom, [H] | 4.892 |
| C-C | [C]#C + [CH2]C1C=C1Cc1ccccc1 | 5.273 |
| C-H | [C]#CCC1C=C1Cc1ccccc1 + hydrogen atom, [H] | 5.764 |

**C=Cc1ccc(C)cn1**

| bond | radicals formed | bond dissociation enthalpy (eV) |
| --- | --- | --- |
| C-H | [CH2]c1ccc(C=C)nc1 + hydrogen atom, [H] | 3.831 |
| C-C | C=Cc1cc[c]cn1 + methyl radical, [CH3] | 4.523 |
| C-H | C=[C]c1ccc(C)cn1 + hydrogen atom, [H] | 4.599 |
| C-H | C=Cc1ccc(C)[c]n1 + hydrogen atom, [H] | 4.605 |
| C-H | [CH]=Cc1ccc(C)cn1 + hydrogen atom, [H] | 4.821 |
| C-H | C=Cc1c[c]c(C)cn1 + hydrogen atom, [H] | 4.844 |
| C-H | C=Cc1[c]cc(C)cn1 + hydrogen atom, [H] | 4.873 |
| C-C | vinyl radical, [CH]=C + Cc1cc[c]nc1 | 4.878 |

**CC(=O)OCC=CCCl**

| bond | radicals formed | bond dissociation enthalpy (eV) |
| --- | --- | --- |
| C-Cl | [CH2]C=CCOC(C)=O + chlorine atom, [Cl] | 3.006 |
| C-O | CC([O])=O + [CH2]C=CCCl | 3.168 |
| C-H | CC(=O)O[CH]C=CCCl + hydrogen atom, [H] | 3.590 |
| C-H | CC(=O)OCC=C[CH]Cl + hydrogen atom, [H] | 3.647 |
| C-C | methyl radical, [CH3] + O=[C]OCC=CCCl | 4.082 |
| C-H | [CH2]C(=O)OCC=CCCl + hydrogen atom, [H] | 4.278 |
| C-C | [CH]=CCOC(C)=O + [CH2]Cl | 4.317 |
| C-O | acetyl radical, C[C]=O + [O]CC=CCCl | 4.343 |
| C-C | [CH2]OC(C)=O + [CH]=CCCl | 4.360 |
| C-H | CC(=O)OCC=[C]CCl + hydrogen atom, [H] | 4.731 |
| C-H | CC(=O)OC[C]=CCCl + hydrogen atom, [H] | 4.774 |

**CS(=O)CCS(C)(=O)=O**

| bond | radicals formed | bond dissociation enthalpy (eV) |
| --- | --- | --- |
| C-S | C[S]=O + [CH2]CS(C)(=O)=O | 2.298 |
| C-S | methyl radical, [CH3] + CS(=O)(=O)CC[S]=O | 2.386 |
| C-S | [CH2]CS(C)=O + C[S](=O)=O | 3.046 |
| C-S | CS(=O)CC[S](=O)=O + methyl radical, [CH3] | 3.159 |
| C-C | [CH2]S(C)=O + [CH2]S(C)(=O)=O | 4.012 |
| C-H | CS(=O)[CH]CS(C)(=O)=O + hydrogen atom, [H] | 4.167 |
| C-H | CS(=O)C[CH]S(C)(=O)=O + hydrogen atom, [H] | 4.266 |
| C-H | [CH2]S(=O)CCS(C)(=O)=O + hydrogen atom, [H] | 4.418 |
| C-H | [CH2]S(=O)(=O)CCS(C)=O + hydrogen atom, [H] | 4.542 |

**CCc1c[nH]nn1**

| bond | radicals formed | bond dissociation enthalpy (eV) |
| --- | --- | --- |
| C-C | methyl radical, [CH3] + [CH2]c1c[nH]nn1 | 3.484 |
| C-H | C[CH]c1c[nH]nn1 + hydrogen atom, [H] | 3.896 |
| C-H | [CH2]Cc1c[nH]nn1 + hydrogen atom, [H] | 4.428 |
| N-H | CCC1=C[N]N=N1 + hydrogen atom, [H] | 4.544 |
| C-C | ethyl radical, [CH2]C + [c]1c[nH]nn1 | 4.802 |
| C-H | CCc1[c][nH]nn1 + hydrogen atom, [H] | 5.253 |

**CS(=O)(=O)C1CC([N+](=O)[O-])CCC1=O**

| bond | radicals formed | bond dissociation enthalpy (eV) |
| --- | --- | --- |
| C-N | CS(=O)(=O)C1C[CH]CCC1=O + O=[N+][O-] | 2.636 |
| C-S | C[S](=O)=O + O=C1[CH]CC([N+](=O)[O-])CC1 | 2.699 |
| C-S | methyl radical, [CH3] + O=C1CCC([N+](=O)[O-])CC1[S](=O)=O | 3.223 |
| C-H | CS(=O)(=O)C1CC([N+](=O)[O-])C[CH]C1=O + hydrogen atom, [H] | 3.957 |
| C-H | CS(=O)(=O)[C]1CC([N+](=O)[O-])CCC1=O + hydrogen atom, [H] | 4.065 |
| C-H | CS(=O)(=O)C1C[C]([N+](=O)[O-])CCC1=O + hydrogen atom, [H] | 4.181 |
| C-H | CS(=O)(=O)C1[CH]C([N+](=O)[O-])CCC1=O + hydrogen atom, [H] | 4.288 |
| C-H | CS(=O)(=O)C1CC([N+](=O)[O-])[CH]CC1=O + hydrogen atom, [H] | 4.302 |
| C-H | [CH2]S(=O)(=O)C1CC([N+](=O)[O-])CCC1=O + hydrogen atom, [H] | 4.544 |